Bond dissociation enthalpies, calculated (gas phase, 298.15 K, ±0.03 eV):

CP(C)CC(=O)OC(=O)C[SiH3]

| bond | radicals formed | bond dissociation enthalpy (eV) |
| --- | --- | --- |
| C-P | methyl radical, [CH3] + C[P]CC(=O)OC(=O)C[SiH3] | 3.255 |
| C-P | C[P]C + [CH2]C(=O)OC(=O)C[SiH3] | 3.066 |
| C-C | [CH2]P(C)C + O=[C]OC(=O)C[SiH3] | 3.767 |
| C-O | CP(C)C[C]=O + [O]C(=O)C[SiH3] | 3.857 |
| C-O | CP(C)CC([O])=O + O=[C]C[SiH3] | 3.831 |
| C-C | CP(C)CC(=O)O[C]=O + [CH2][SiH3] | 3.818 |
| C-Si | [CH2]C(=O)OC(=O)CP(C)C + [SiH3] | 3.569 |
| C-H | [CH2]P(C)CC(=O)OC(=O)C[SiH3] + hydrogen atom, [H] | 4.222 |
| C-H | CP(C)[CH]C(=O)OC(=O)C[SiH3] + hydrogen atom, [H] | 3.869 |
| C-H | CP(C)CC(=O)OC(=O)[CH][SiH3] + hydrogen atom, [H] | 4.115 |
| Si-H | CP(C)CC(=O)OC(=O)C[SiH2] + hydrogen atom, [H] | 4.038 |

CS(=O)(=O)CC(=O)OC(=O)CCCl

| bond | radicals formed | bond dissociation enthalpy (eV) |
| --- | --- | --- |
| C-S | methyl radical, [CH3] + O=C(CCCl)OC(=O)C[S](=O)=O | 3.230 |
| C-S | C[S](=O)=O + [CH2]C(=O)OC(=O)CCCl | 2.813 |
| C-C | [CH2]S(C)(=O)=O + O=[C]OC(=O)CCCl | 3.939 |
| C-O | CS(=O)(=O)C[C]=O + [O]C(=O)CCCl | 4.021 |
| C-O | CS(=O)(=O)CC([O])=O + O=[C]CCCl | 4.038 |
| C-C | CS(=O)(=O)CC(=O)O[C]=O + [CH2]CCl | 3.973 |
| C-C | [CH2]C(=O)OC(=O)CS(C)(=O)=O + [CH2]Cl | 3.675 |
| C-Cl | [CH2]CC(=O)OC(=O)CS(C)(=O)=O + chlorine atom, [Cl] | 3.678 |
| C-H | [CH2]S(=O)(=O)CC(=O)OC(=O)CCCl + hydrogen atom, [H] | 4.552 |
| C-H | CS(=O)(=O)[CH]C(=O)OC(=O)CCCl + hydrogen atom, [H] | 4.395 |
| C-H | CS(=O)(=O)CC(=O)OC(=O)[CH]CCl + hydrogen atom, [H] | 4.091 |
| C-H | CS(=O)(=O)CC(=O)OC(=O)C[CH]Cl + hydrogen atom, [H] | 4.262 |

CS(=O)(=O)CC(=O)OC(=O)CCF

| bond | radicals formed | bond dissociation enthalpy (eV) |
| --- | --- | --- |
| C-S | methyl radical, [CH3] + O=C(CCF)OC(=O)C[S](=O)=O | 3.249 |
| C-S | C[S](=O)=O + [CH2]C(=O)OC(=O)CCF | 2.795 |
| C-C | [CH2]S(C)(=O)=O + O=[C]OC(=O)CCF | 3.921 |
| C-O | CS(=O)(=O)C[C]=O + [O]C(=O)CCF | 3.991 |
| C-O | CS(=O)(=O)CC([O])=O + O=[C]CCF | 4.033 |
| C-C | CS(=O)(=O)CC(=O)O[C]=O + [CH2]CF | 4.002 |
| C-C | [CH2]C(=O)OC(=O)CS(C)(=O)=O + [CH2]F | 3.800 |
| C-F | [CH2]CC(=O)OC(=O)CS(C)(=O)=O + fluorine atom, [F] | 4.879 |
| C-H | [CH2]S(=O)(=O)CC(=O)OC(=O)CCF + hydrogen atom, [H] | 4.558 |
| C-H | CS(=O)(=O)[CH]C(=O)OC(=O)CCF + hydrogen atom, [H] | 4.295 |
| C-H | CS(=O)(=O)CC(=O)OC(=O)[CH]CF + hydrogen atom, [H] | 4.166 |
| C-H | CS(=O)(=O)CC(=O)OC(=O)C[CH]F + hydrogen atom, [H] | 4.373 |

Cc1ccc(CC(=O)OC(=O)CC(C)C)cc1

| bond | radicals formed | bond dissociation enthalpy (eV) |
| --- | --- | --- |
| C-C | methyl radical, [CH3] + CC(C)CC(=O)OC(=O)Cc1cc[c]cc1 | 4.498 |
| C-C | Cc1cc[c]cc1 + [CH2]C(=O)OC(=O)CC(C)C | 4.350 |
| C-C | [CH2]c1ccc(C)cc1 + CC(C)CC(=O)O[C]=O | 3.416 |
| C-O | Cc1ccc(C[C]=O)cc1 + CC(C)CC([O])=O | 3.975 |
| C-O | Cc1ccc(CC([O])=O)cc1 + CC(C)C[C]=O | 3.979 |
| C-C | Cc1ccc(CC(=O)O[C]=O)cc1 + [CH2]C(C)C | 4.018 |
| C-C | [CH2]C(=O)OC(=O)Cc1ccc(C)cc1 + isopropyl radical, C[CH]C | 3.720 |
| C-C | C[CH]CC(=O)OC(=O)Cc1ccc(C)cc1 + methyl radical, [CH3] | 3.864 |
| C-H | [CH2]c1ccc(CC(=O)OC(=O)CC(C)C)cc1 + hydrogen atom, [H] | 3.894 |
| C-H | Cc1[c]cc(CC(=O)OC(=O)CC(C)C)cc1 + hydrogen atom, [H] | 4.889 |
| C-H | Cc1c[c]c(CC(=O)OC(=O)CC(C)C)cc1 + hydrogen atom, [H] | 4.896 |
| C-H | Cc1ccc([CH]C(=O)OC(=O)CC(C)C)cc1 + hydrogen atom, [H] | 3.764 |
| C-H | Cc1ccc(CC(=O)OC(=O)[CH]C(C)C)cc1 + hydrogen atom, [H] | 4.084 |
| C-H | C[C](C)CC(=O)OC(=O)Cc1ccc(C)cc1 + hydrogen atom, [H] | 4.249 |
| C-H | [CH2]C(C)CC(=O)OC(=O)Cc1ccc(C)cc1 + hydrogen atom, [H] | 4.420 |

Cc1ccc(CC(=O)OC(=O)CC(F)F)cc1

| bond | radicals formed | bond dissociation enthalpy (eV) |
| --- | --- | --- |
| C-C | methyl radical, [CH3] + O=C(Cc1cc[c]cc1)OC(=O)CC(F)F | 4.500 |
| C-C | Cc1cc[c]cc1 + [CH2]C(=O)OC(=O)CC(F)F | 4.347 |
| C-C | [CH2]c1ccc(C)cc1 + O=[C]OC(=O)CC(F)F | 3.454 |
| C-O | Cc1ccc(C[C]=O)cc1 + [O]C(=O)CC(F)F | 4.032 |
| C-O | Cc1ccc(CC([O])=O)cc1 + O=[C]CC(F)F | 3.993 |
| C-C | Cc1ccc(CC(=O)O[C]=O)cc1 + [CH2]C(F)F | 3.980 |
| C-C | [CH2]C(=O)OC(=O)Cc1ccc(C)cc1 + F[CH]F | 3.927 |
| C-F | Cc1ccc(CC(=O)OC(=O)C[CH]F)cc1 + fluorine atom, [F] | 5.234 |
| C-H | [CH2]c1ccc(CC(=O)OC(=O)CC(F)F)cc1 + hydrogen atom, [H] | 3.946 |
| C-H | Cc1[c]cc(CC(=O)OC(=O)CC(F)F)cc1 + hydrogen atom, [H] | 4.891 |
| C-H | Cc1c[c]c(CC(=O)OC(=O)CC(F)F)cc1 + hydrogen atom, [H] | 4.891 |
| C-H | Cc1ccc([CH]C(=O)OC(=O)CC(F)F)cc1 + hydrogen atom, [H] | 3.660 |
| C-H | Cc1ccc(CC(=O)OC(=O)[CH]C(F)F)cc1 + hydrogen atom, [H] | 4.283 |
| C-H | Cc1ccc(CC(=O)OC(=O)C[C](F)F)cc1 + hydrogen atom, [H] | 4.459 |

Cc1ccc(CC(=O)OC(=O)CCCl)cc1

| bond | radicals formed | bond dissociation enthalpy (eV) |
| --- | --- | --- |
| C-C | methyl radical, [CH3] + O=C(CCCl)OC(=O)Cc1cc[c]cc1 | 4.515 |
| C-C | Cc1cc[c]cc1 + [CH2]C(=O)OC(=O)CCCl | 4.334 |
| C-C | [CH2]c1ccc(C)cc1 + O=[C]OC(=O)CCCl | 3.450 |
| C-O | Cc1ccc(C[C]=O)cc1 + [O]C(=O)CCCl | 4.026 |
| C-O | Cc1ccc(CC([O])=O)cc1 + O=[C]CCCl | 3.983 |
| C-C | Cc1ccc(CC(=O)O[C]=O)cc1 + [CH2]CCl | 3.943 |
| C-C | [CH2]C(=O)OC(=O)Cc1ccc(C)cc1 + [CH2]Cl | 3.695 |
| C-Cl | [CH2]CC(=O)OC(=O)Cc1ccc(C)cc1 + chlorine atom, [Cl] | 3.661 |
| C-H | [CH2]c1ccc(CC(=O)OC(=O)CCCl)cc1 + hydrogen atom, [H] | 3.951 |
| C-H | Cc1[c]cc(CC(=O)OC(=O)CCCl)cc1 + hydrogen atom, [H] | 4.892 |
| C-H | Cc1c[c]c(CC(=O)OC(=O)CCCl)cc1 + hydrogen atom, [H] | 4.891 |
| C-H | Cc1ccc([CH]C(=O)OC(=O)CCCl)cc1 + hydrogen atom, [H] | 3.786 |
| C-H | Cc1ccc(CC(=O)OC(=O)[CH]CCl)cc1 + hydrogen atom, [H] | 4.133 |
| C-H | Cc1ccc(CC(=O)OC(=O)C[CH]Cl)cc1 + hydrogen atom, [H] | 4.262 |

Cc1ccc(CC(=O)OC(=O)CS)cc1

| bond | radicals formed | bond dissociation enthalpy (eV) |
| --- | --- | --- |
| C-C | methyl radical, [CH3] + O=C(CS)OC(=O)Cc1cc[c]cc1 | 4.510 |
| C-C | Cc1cc[c]cc1 + [CH2]C(=O)OC(=O)CS | 4.356 |
| C-C | [CH2]c1ccc(C)cc1 + O=[C]OC(=O)CS | 3.452 |
| C-O | Cc1ccc(C[C]=O)cc1 + [O]C(=O)CS | 3.972 |
| C-O | Cc1ccc(CC([O])=O)cc1 + O=[C]CS | 3.922 |
| C-C | Cc1ccc(CC(=O)O[C]=O)cc1 + [CH2]S | 3.621 |
| C-S | [CH2]C(=O)OC(=O)Cc1ccc(C)cc1 + sulfanyl radical, [SH] | 3.022 |
| C-H | [CH2]c1ccc(CC(=O)OC(=O)CS)cc1 + hydrogen atom, [H] | 3.891 |
| C-H | Cc1[c]cc(CC(=O)OC(=O)CS)cc1 + hydrogen atom, [H] | 4.872 |
| C-H | Cc1c[c]c(CC(=O)OC(=O)CS)cc1 + hydrogen atom, [H] | 4.904 |
| C-H | Cc1ccc([CH]C(=O)OC(=O)CS)cc1 + hydrogen atom, [H] | 3.772 |
| C-H | Cc1ccc(CC(=O)OC(=O)[CH]S)cc1 + hydrogen atom, [H] | 3.652 |
| S-H | Cc1ccc(CC(=O)OC(=O)C[S])cc1 + hydrogen atom, [H] | 3.818 |

Cc1ccc(CC(=O)OC(=O)C[N+](=O)[O-])cc1

| bond | radicals formed | bond dissociation enthalpy (eV) |
| --- | --- | --- |
| C-C | methyl radical, [CH3] + O=C(Cc1cc[c]cc1)OC(=O)C[N+](=O)[O-] | 4.449 |
| C-C | Cc1cc[c]cc1 + [CH2]C(=O)OC(=O)C[N+](=O)[O-] | 4.301 |
| C-C | [CH2]c1ccc(C)cc1 + O=[C]OC(=O)C[N+](=O)[O-] | 3.466 |
| C-O | Cc1ccc(C[C]=O)cc1 + [O]C(=O)C[N+](=O)[O-] | 4.045 |
| C-O | Cc1ccc(CC([O])=O)cc1 + O=[C]C[N+](=O)[O-] | 3.895 |
| C-C | Cc1ccc(CC(=O)O[C]=O)cc1 + [CH2][N+](=O)[O-] | 3.664 |
| C-H | [CH2]c1ccc(CC(=O)OC(=O)C[N+](=O)[O-])cc1 + hydrogen atom, [H] | 3.889 |
| C-H | Cc1[c]cc(CC(=O)OC(=O)C[N+](=O)[O-])cc1 + hydrogen atom, [H] | 4.853 |
| C-H | Cc1c[c]c(CC(=O)OC(=O)C[N+](=O)[O-])cc1 + hydrogen atom, [H] | 4.829 |
| C-H | Cc1ccc([CH]C(=O)OC(=O)C[N+](=O)[O-])cc1 + hydrogen atom, [H] | 3.735 |
| C-H | Cc1ccc(CC(=O)OC(=O)[CH][N+](=O)[O-])cc1 + hydrogen atom, [H] | 4.195 |
| C-N | [CH2]C(=O)OC(=O)Cc1ccc(C)cc1 + O=[N+][O-] | 2.195 |